# Proton affinities of CCCC(=O)OCCN (computed, gas phase, 298.15 K, ±0.5 kcal/mol)

| ion formed | atom | proton affinity (kcal/mol) |
| --- | --- | --- |
| CCCC(=O)OCC[NH3+] | N | 225.9 |